A distorted molecule, calculated positions (Å), relaxed positions (Å), forces (eV/Å, ±0.009) and work on the way back, half of force times distance (eV). Atoms in the order of the SMILES, hydrogens last

CC(=O)[C@@H](CC#N)N=O

atom  x (Å)   y (Å)   z (Å)   x0 (Å)  y0 (Å)  z0 (Å)  Fx (eV/Å)  Fy (eV/Å)  Fz (eV/Å)  work (eV)
C1    0.605   2.184   -0.547  0.489   2.086   -0.582  -10.686    -4.802     2.211      0.816
C2    0.754   0.653   -0.333  0.743   0.654   -0.225  -10.802    6.179      3.549      0.254
O3    1.738   0.190   -0.377  1.811   0.107   -0.338  11.453     -6.485     -1.212     0.664
C4    -0.549  -0.198  0.345   -0.455  -0.129  0.342   5.662      0.431      2.317      0.278
C5    -0.292  -1.659  0.339   -0.252  -1.630  0.306   0.023      0.501      -3.548     0.066
C6    -0.305  -2.056  -1.151  -0.323  -2.111  -1.073  1.323      6.841      23.751     0.726
N7    -0.366  -2.381  -2.124  -0.408  -2.460  -2.171  -1.293     -6.941     -21.641    0.810
N8    -0.617  0.415   1.710   -0.649  0.418   1.733   -0.325     0.268      -0.914     -0.005
O9    -0.608  -0.403  2.582   -0.530  -0.407  2.598   0.165      -0.494     0.759      0.013
H10   1.431   2.537   -0.804  1.423   2.580   -0.826  6.761      3.366      -2.355     0.071
H11   -0.041  2.711   0.238   -0.009  2.590   0.246   1.500      -0.818     -0.716     0.071
H12   -0.197  1.994   -1.318  -0.184  2.125   -1.440  0.974      1.446      -0.376     0.124
H13   -1.327  0.090   -0.147  -1.355  0.187   -0.191  -5.056     1.772      -2.877     0.220
H14   0.646   -1.838  0.759   0.718   -1.884  0.725   1.631      -0.439     0.410      0.062
H15   -0.986  -2.219  0.878   -1.020  -2.125  0.897   -1.328     -0.823     0.644      -0.010

Sum of the work: 4.160 eV. Energy above the relaxed shape: 3.813 eV